Calculated positions (Å), relaxed molecules. Atoms in the order of the SMILES, hydrogens last

COc1ccc(NC(=O)NC(C)C)cc1

Angles: C1–O2–C3 117°, O2–C3–C4 125°, O2–C3–C15 116°, C4–C3–C15 120°, C3–C4–C5 120°, C4–C5–C6 121°, C5–C6–N7 121°, C5–C6–C14 119°, N7–C6–C14 121°, C6–N7–C8 126°, N7–C8–O9 121°, N7–C8–N10 116°, O9–C8–N10 123°, C8–N10–C11 120°, N10–C11–C12 109°, N10–C11–C13 112°, C12–C11–C13 112°, C6–C14–C15 120°, C3–C15–C14 120°

| atom | x (Å) | y (Å) | z (Å) |
| --- | --- | --- | --- |
| C1 | -2.139 | -1.646 | 4.439 |
| O2 | -2.073 | -2.084 | 3.095 |
| C3 | -1.027 | -1.636 | 2.355 |
| C4 | -0.032 | -0.785 | 2.826 |
| C5 | 0.987 | -0.374 | 1.967 |
| C6 | 1.044 | -0.825 | 0.655 |
| N7 | 2.105 | -0.434 | -0.194 |
| C8 | 1.997 | 0.329 | -1.345 |
| O9 | 2.994 | 0.768 | -1.895 |
| N10 | 0.734 | 0.509 | -1.829 |
| C11 | 0.504 | 1.443 | -2.922 |
| C12 | -0.837 | 1.122 | -3.557 |
| C13 | 0.577 | 2.889 | -2.451 |
| C14 | 0.056 | -1.704 | 0.200 |
| C15 | -0.978 | -2.090 | 1.035 |
| H16 | -3.029 | -2.101 | 4.859 |
| H17 | -1.263 | -1.970 | 5.003 |
| H18 | -2.225 | -0.559 | 4.495 |
| H19 | -0.042 | -0.421 | 3.841 |
| H20 | 1.746 | 0.307 | 2.327 |
| H21 | 3.023 | -0.361 | 0.210 |
| H22 | -0.036 | 0.325 | -1.207 |
| H23 | 1.303 | 1.268 | -3.640 |
| H24 | -1.645 | 1.244 | -2.832 |
| H25 | -1.034 | 1.798 | -4.387 |
| H26 | -0.859 | 0.098 | -3.928 |
| H27 | 1.539 | 3.083 | -1.984 |
| H28 | -0.216 | 3.091 | -1.727 |
| H29 | 0.454 | 3.572 | -3.290 |
| H30 | 0.114 | -2.087 | -0.809 |
| H31 | -1.747 | -2.766 | 0.691 |

CP(C)CC(=O)OCOC(F)(F)F

Angles: C1–P2–C3 99°, C1–P2–C4 101°, C3–P2–C4 100°, P2–C4–C5 114°, C4–C5–O6 126°, C4–C5–O7 111°, O6–C5–O7 123°, C5–O7–C8 115°, O7–C8–O9 111°, C8–O9–C10 116°, O9–C10–F11 113°, O9–C10–F12 108°, O9–C10–F13 112°, F11–C10–F12 109°, F11–C10–F13 107°, F12–C10–F13 108°

| atom | x (Å) | y (Å) | z (Å) |
| --- | --- | --- | --- |
| C1 | -0.431 | 2.495 | 0.001 |
| P2 | -0.540 | 2.019 | -1.769 |
| C3 | -2.307 | 1.541 | -1.841 |
| C4 | 0.266 | 0.336 | -1.740 |
| C5 | -0.150 | -0.502 | -0.583 |
| O6 | -1.167 | -1.137 | -0.492 |
| O7 | 0.763 | -0.414 | 0.434 |
| C8 | 0.450 | -1.152 | 1.586 |
| O9 | 0.862 | -2.501 | 1.450 |
| C10 | 2.125 | -2.764 | 1.830 |
| F11 | 3.025 | -2.026 | 1.181 |
| F12 | 2.368 | -4.036 | 1.591 |
| F13 | 2.311 | -2.536 | 3.135 |
| H14 | -0.910 | 3.465 | 0.118 |
| H15 | -0.923 | 1.782 | 0.664 |
| H16 | 0.612 | 2.596 | 0.296 |
| H17 | -2.904 | 2.443 | -1.703 |
| H18 | -2.537 | 1.133 | -2.825 |
| H19 | -2.575 | 0.807 | -1.083 |
| H20 | -0.031 | -0.162 | -2.662 |
| H21 | 1.343 | 0.480 | -1.737 |
| H22 | 0.969 | -0.674 | 2.410 |
| H23 | -0.622 | -1.192 | 1.738 |